Computed electron affinities of radicals (isolated molecules, 298.15 K, from a machine-learned potential, ±0.5 kcal/mol)

radical	anion	electron affinity (kcal/mol)
[CH2]C(=O)NC1CC(C(=O)O)CO1	[CH2-]C(=O)NC1CC(C(=O)O)CO1	58.4
CC(=O)[N]C1CC(C(=O)O)CO1	CC(=O)[N-]C1CC(C(=O)O)CO1	82.1
CC(=O)NC1C[C](C(=O)O)CO1	CC(=O)NC1C[C-](C(=O)O)CO1	49.9
CC(=O)NC1CC(C([O])=O)CO1	CC(=O)NC1CC(C(=O)[O-])CO1	97.8